**Effects of one substituent, computed (gas phase, 298.15 K, from a machine-learned potential, ±3 kJ/mol)**

**Bond dissociation enthalpy**

substituent,molecule,product,bond dissociation enthalpy (kJ/mol)
dimethylamino,C=Cc1ccc2ccc(N(C)C)cc2n1,C=Cc1ccc2[c]cc(N(C)C)cc2n1 + [H],471
acetoxy,C=Cc1ccc2ccc(OC(C)=O)cc2n1,C=Cc1ccc2[c]cc(OC(C)=O)cc2n1 + [H],473
acetyl,C=Cc1ccc2ccc(C(C)=O)cc2n1,C=Cc1ccc2[c]cc(C(C)=O)cc2n1 + [H],472
cyclopropyl,C=Cc1ccc2ccc(C3CC3)cc2n1,C=Cc1ccc2[c]cc(C3CC3)cc2n1 + [H],471
fluoro,C=Cc1ccc2ccc(F)cc2n1,C=Cc1ccc2[c]cc(F)cc2n1 + [H],474
ethyl,C=Cc1ccc2ccc(CC)cc2n1,C=Cc1ccc2[c]cc(CC)cc2n1 + [H],471
tert-butyl,C=Cc1ccc2ccc(C(C)(C)C)cc2n1,C=Cc1ccc2[c]cc(C(C)(C)C)cc2n1 + [H],471
methyl,C=Cc1ccc2ccc(C)cc2n1,C=Cc1ccc2[c]cc(C)cc2n1 + [H],471

**Hydrolysis of the C(=O)-O bond with O**

substituent,molecule,product,reaction enthalpy (kJ/mol)
aminomethyl,NCCOC(=O)NCC(N)=O,NC(=O)CNC(=O)O + NCCO,8
nitro,NC(=O)CNC(=O)OC[N+](=O)[O-],NC(=O)CNC(=O)O + O=[N+]([O-])CO,2
carbamoyl,NC(=O)CNC(=O)OCC(N)=O,NC(=O)CNC(=O)O + NC(=O)CO,11
cyano,N#CCOC(=O)NCC(N)=O,N#CCO + NC(=O)CNC(=O)O,7
H,COC(=O)NCC(N)=O,CO + NC(=O)CNC(=O)O,18
amino,NCOC(=O)NCC(N)=O,NC(=O)CNC(=O)O + NCO,15
dimethylamino,CN(C)COC(=O)NCC(N)=O,CN(C)CO + NC(=O)CNC(=O)O,20
vinyl,C=CCOC(=O)NCC(N)=O,C=CCO + NC(=O)CNC(=O)O,13

**Proton affinity**

substituent,molecule,product,proton affinity (kJ/mol)
nitro,CC(C#N)[N+](=O)[O-],CC(C#[NH+])[N+](=O)[O-],742
benzyl,CC(C#N)Cc1ccccc1,CC(C#[NH+])Cc1ccccc1,818
4-nitrophenyl,CC(C#N)c1ccc([N+](=O)[O-])cc1,CC(C#[NH+])c1ccc([N+](=O)[O-])cc1,781
2-hydroxyethyl,CC(C#N)CCO,CC(C#[NH+])CCO,826
methoxycarbonyl,COC(=O)C(C)C#N,COC(=O)C(C)C#[NH+],796
4-chlorophenyl,CC(C#N)c1ccc(Cl)cc1,CC(C#[NH+])c1ccc(Cl)cc1,801
isopropyl,CC(C)C(C)C#N,CC(C)C(C)C#[NH+],811
tert-butyl,CC(C#N)C(C)(C)C,CC(C#[NH+])C(C)(C)C,816